Calculated positions (Å) and forces (meV/Å, ±9), one bond to hydrogen stretched or pressed. Atoms in the order of the SMILES, hydrogens last

molecule        bond    relaxed length (Å)  length (Å)  force on H, away from its neighbour (meV/Å)  energy above the relaxed shape (meV)
N#CCCC(=O)NCCO  C4–H14  1.089               1.416       -4463                                        986

N#CCCC(=O)NCCO

atom x y z Fx Fy Fz
N1 0.508 -1.323 -2.071 25 21 7
C2 1.178 -0.419 -1.807 -19 -36 -11
C3 1.935 0.760 -1.385 -247 105 -218
C4 1.024 1.704 -0.590 -2584 1203 -2128
C5 0.490 0.949 0.613 -523 -5 -116
O6 1.247 0.559 1.487 119 86 -87
N7 -0.841 0.706 0.612 40 -31 0
C8 -1.417 -0.276 1.513 18 22 8
C9 -1.259 -1.682 0.963 1 -15 23
O10 -1.913 -1.798 -0.288 -17 5 2
H11 2.756 0.431 -0.752 11 26 72
H12 2.347 1.255 -2.263 2 -11 17
H13 1.617 2.543 -0.232 -190 144 -164
H14 -0.016 2.196 -1.415 3302 -1523 2588
H15 -1.347 0.886 -0.238 46 20 21
H16 -0.918 -0.184 2.476 -7 -12 1
H17 -2.474 -0.045 1.634 6 1 6
H18 -1.711 -2.392 1.658 7 4 -12
H19 -0.197 -1.920 0.873 0 -3 3
H20 -1.245 -1.837 -0.978 9 -1 -14